**Proton affinities (computed, gas phase, 298.15 K, ±0.5 kcal/mol)**

**CC(O)C1(F)CC1S**

ion formed: atom; proton affinity (kcal/mol)
- CC([OH2+])C1(F)CC1S: O; 193.3
- CC(O)C1(F)CC1[SH2+]: S; 190.3

**CC(O)C1CCNC1**

- CC(O)C1CC[NH2+]C1: N; 235.3

**CC(O)CC1c2ncsc2SC1(C)F**

- CC(O)CC1c2[nH+]csc2SC1(C)F: N; 228.4
- CC(O)CC1c2ncsc2[SH+]C1(C)F: S; 193.5

**CC(O)Cc1ncc(NC(=O)CC(F)F)c(N)n1**

- CC(O)Cc1nc(N)c(NC(=O)CC(F)F)c[nH+]1: N; 234.0
- CC(O)Cc1ncc(NC(=O)CC(F)F)c(N)[nH+]1: N; 229.6
- CC(O)Cc1ncc(NC(=O)CC(F)F)c([NH3+])n1: N; 210.1

**CC(O)Cc1nnc(N(C)C)nc1C#N**

- CC(O)Cc1[nH+]nc(N(C)C)nc1C#N: N; 224.4
- CC(O)Cc1n[nH+]c(N(C)C)nc1C#N: N; 221.9
- CC(O)Cc1nnc([NH+](C)C)nc1C#N: N; 209.7
- CC(O)Cc1nnc(N(C)C)[nH+]c1C#N: N; 209.2
- CC(O)Cc1nnc(N(C)C)nc1C#[NH+]: N; 194.2

**CC(O)OC(c1ncno1)N1CCC1SC1CCCCC1**

- CC(O)OC(c1ncno1)[NH+]1CCC1SC1CCCCC1: N; 226.5
- CC(O)OC(c1[nH+]cno1)N1CCC1SC1CCCCC1: N; 219.2
- CC(O)OC(c1ncno1)N1CCC1[SH+]C1CCCCC1: S; 211.2
- CC(O)OC(c1nc[nH+]o1)N1CCC1SC1CCCCC1: N; 205.2

**CC(O)Oc1nc(F)nnc1C(C)(C)C**

- CC(O)Oc1nc(F)[nH+]nc1C(C)(C)C: N; 217.2
- CC(O)Oc1nc(F)n[nH+]c1C(C)(C)C: N; 216.8
- CC(O)Oc1[nH+]c(F)nnc1C(C)(C)C: N; 201.4

**CC(O)c1nc(F)ns1**

- CC(O)c1[nH+]c(F)ns1: N; 204.4
- CC(O)c1nc(F)[nH+]s1: N; 203.0
- CC([OH2+])c1nc(F)ns1: O; 186.2

**CC(O)c1nscc1Cl**

- CC(O)c1[nH+]scc1Cl: N; 213.3

**CC(O)n1ccnc1**

- CC(O)n1cc[nH+]c1: N; 231.0